Geometry (calculated, isolated molecules, Å, at the energy minimum):

21
C7H11NO2
H -0.069 -1.199 -2.572
C -1.103 1.099 -1.210
H -1.552 0.799 3.098
H 0.539 1.091 1.565
H 0.312 -0.414 3.554
H 1.453 -0.406 1.390
C 0.658 -0.447 -2.283
C -0.269 -0.282 0.138
C 1.797 -0.335 -2.964
C 0.288 0.419 -1.134
H 2.017 -0.980 -3.802
C -0.265 -0.592 2.645
H -0.361 -1.670 2.519
H 1.075 1.139 -0.908
H -0.392 -1.360 0.003
O -1.596 -0.109 2.794
O -1.630 1.886 -1.949
N -1.516 0.450 -0.083
H 2.534 0.414 -2.704
H -2.363 0.489 0.459
C 0.443 0.008 1.442

Structure: C=C[C@H]1C(=O)N[C@@H]1CCO

29
C9H17N3
C -0.277 -0.549 -0.322
H 0.107 -3.945 -0.631
N 0.382 1.311 -1.438
H -1.210 -3.352 1.404
C 0.314 1.584 -0.139
H -2.317 -3.263 -0.829
H 0.568 -2.713 -1.804
H 0.790 3.736 -1.540
H -0.009 -0.428 -2.420
H 0.010 -2.160 1.864
C 1.073 2.913 1.697
C 1.299 3.718 -0.582
C -0.696 -1.987 -0.180
H -1.687 -1.683 1.727
H 0.376 2.421 2.371
N 0.574 2.862 0.338
C -0.084 0.447 0.612
H 1.339 -2.743 -0.218
H 2.057 2.439 1.803
H -1.888 -2.022 -2.006
C 0.398 -2.900 -0.743
H 2.326 3.372 -0.747
C -2.004 -2.224 -0.941
C -0.908 -2.310 1.296
N 0.002 0.010 -1.519
H -2.795 -1.580 -0.559
H -0.219 0.365 1.675
H 1.154 3.955 2.000
H 1.325 4.725 -0.170

Structure: CN(C)c1cc(C(C)(C)C)[nH]n1

29
C13H16
C -2.123 0.160 2.510
C -2.129 -0.869 3.442
C -0.984 -1.631 3.647
C -0.982 0.439 1.751
H -3.015 0.755 2.357
C -0.480 1.564 -0.449
H 0.606 -1.692 -3.047
H 1.067 -1.922 3.085
C 0.243 0.465 -1.153
H 1.836 1.770 -1.759
H -0.315 1.199 -3.094
H 2.599 -1.140 -2.032
C 0.168 -0.323 1.980
H -0.605 2.474 -1.030
C 2.145 -0.258 -2.482
H 1.076 -0.090 1.441
H 0.905 -0.496 -4.292
H 2.330 0.665 -0.485
H -1.576 2.419 1.095
H -0.984 -2.429 4.376
C -0.255 0.234 -2.583
C 0.835 -0.640 -3.215
C -1.020 1.544 0.777
H 0.142 -0.470 -0.597
H 2.883 0.169 -3.159
H -1.243 -0.221 -2.618
C 1.732 0.746 -1.393
C 0.166 -1.350 2.917
H -3.025 -1.073 4.011

Structure: C(=C/C1CCCC1)/c1ccccc1